Isomers, calculated (gas phase, 298.15 K)

C15H18O (±0.3 kcal/mol):

isomer: ΔH relative to the lowest isomer listed (kcal/mol)
C=CC/C(=C\c1ccc(OC)cc1)C1CC1: 0.0
C=CC/C(=C/c1ccc(OC)cc1)C1CC1: 0.5

C12H15NO (±0.2 kcal/mol):

CC(=O)/C=C/N(C)Cc1ccccc1: 0.0
CC(=O)/C=C\N(C)Cc1ccccc1: 5.6

C12H13N (±0.2 kcal/mol):

CC(C)/C=C/c1cccc(C#N)c1: 0.0
CC(C)/C=C\c1cccc(C#N)c1: 1.9

C6H9NO (±0.18 kcal/mol):

C#CC[C@H]1N[C@@H]1CO: 0.0
C#CC[C@H]1N[C@H]1CO: 0.7

C10H18ClNO2S2 (±0.3 kcal/mol):

CC(=O)[C@H]1S[C@@H](C)SC[C@@]1(Cl)[C@H](N)CCO: 0.0
CC(=O)[C@H]1S[C@H](C)SC[C@]1(Cl)[C@H](N)CCO: 0.5
CC(=O)[C@H]1S[C@H](C)SC[C@@]1(Cl)[C@@H](N)CCO: 2.3
CC(=O)[C@H]1S[C@@H](C)SC[C@]1(Cl)[C@@H](N)CCO: 3.1

C11H10S (±0.5 kcal/mol):

CC#C[C@H]1C=C(c2cccs2)C1: 0.0
C#CC[C@H]1C=C(c2cccs2)C1: 2.9